**Bonds broken and formed (calculated, gas phase, 298.15 K, bond dissociation enthalpies in kJ/mol, ±2 kJ/mol)**

CN=C(N)COc1ccccc1 + hydrogen sulfide, S -> CN=C(N)S + anisole, COc1ccccc1; broken C-C in CN=C(N)COc1ccccc1 374.8, S-H in hydrogen sulfide, S 380.5; formed C-S in CN=C(N)S 318.3, C-H in anisole, COc1ccccc1 408.1; ΔH 755.3 - 726.4 = 28.9 kJ/mol

CN=C(S)CC1CO1 + hydrogen peroxide, OO -> CN=C(S)CO + hydroxyoxirane, OC1CO1; broken C-C in CN=C(S)CC1CO1 372.4, O-O in hydrogen peroxide, OO 209.5; formed C-O in CN=C(S)CO 367.9, C-O in hydroxyoxirane, OC1CO1 441.5; ΔH 581.9 - 809.4 = -227.5 kJ/mol